# Computed reaction thermochemistry (gas phase, 298.15 K, machine-learned potential, ±0.7 kcal/mol)

reaction,heat of reaction (kcal/mol)
CC(CC(=O)O)S(C)(=O)=O + C ⇌ CCC(C)S(C)(=O)=O + O=CO,9.9
CC(CC(=O)O)S(C)(=O)=O + ClCl ⇌ CC(CC(=O)O)S(=O)(=O)CCl + Cl,-22.9
CC(CC(C)(C)C)C(F)(F)F + ClCl ⇌ CC(C)(C)CC(CCl)C(F)(F)F + Cl,-25.9
CC(CC(C)(C)C)C(F)(F)F + C ⇌ CC(C)CC(C)(C)C + FC(F)F,10.9
CC(CC(C)(C)C)C(N)=O + O ⇌ CC(CC(C)(C)C)C(=O)O + N,0.6
CC(CC(C)(C)C)C(N)=O + ClCl ⇌ CC(C(N)=O)C(Cl)C(C)(C)C + Cl,-29.8
CC(CC(C)(C)C)C1CC1 + C ⇌ CC1CC1 + CCCC(C)(C)C,3.0
CC(CC(C)(C)C)C1CC1 + [H][H] ⇌ CCCC(C)CC(C)(C)C,-35.4
CC(CC(C)(C)C)N(C)C + ClCl ⇌ CC(C(Cl)C(C)(C)C)N(C)C + Cl,-28.9
CC(CC(C)(C)C)N(C)C + ClCl ⇌ CN(C)C(CCl)CC(C)(C)C + Cl,-28.2
CC(CC(C)(C)C)OO + ClCl ⇌ CC(C)(C)CC(C)(Cl)OO + Cl,-32.2
CC(CC(C)(C)C)OO + ClCl ⇌ CC(OO)C(Cl)C(C)(C)C + Cl,-28.3